Isomers (computed, gas phase, 298.15 K):

C11H12N6O3S (±0.9 kcal/mol)

{"isomer": "COC(=O)Nc1cc(C(N)=O)ccc1CNc1nnns1", "relative_enthalpy_kcal_per_mol": 0.0}
{"isomer": "CC(=O)N(c1cnncn1)S(=O)(=O)c1ccccc1NN", "relative_enthalpy_kcal_per_mol": 51.9}
{"isomer": "C#CNN(CCO)c1c(C(N)=O)c(OC)nc2snnc12", "relative_enthalpy_kcal_per_mol": 86.5}
{"isomer": "O=C(Nc1cncc(NC/C=N/O)c1)c1snnc1CO", "relative_enthalpy_kcal_per_mol": 57.1}

C10H19NO2Si (±0.2 kcal/mol)

{"isomer": "C=C[C@H](N/C=C\\CC(=O)O)[Si](C)(C)C", "relative_enthalpy_kcal_per_mol": 0.0}
{"isomer": "C=C[C@H](N/C=C/CC(=O)O)[Si](C)(C)C", "relative_enthalpy_kcal_per_mol": 2.7}

C12H10N2O2 (±0.3 kcal/mol)

{"isomer": "O/N=C\\c1cccc(Oc2cccnc2)c1", "relative_enthalpy_kcal_per_mol": 2.0}
{"isomer": "O/N=C/c1cccc(Oc2cccnc2)c1", "relative_enthalpy_kcal_per_mol": 0.0}

C4H9NO3S (±0.19 kcal/mol)

{"isomer": "CO[C@H]1C[N@]1S(C)(=O)=O", "relative_enthalpy_kcal_per_mol": 0.0}
{"isomer": "CO[C@H]1C[N@@]1S(C)(=O)=O", "relative_enthalpy_kcal_per_mol": 0.0}